**Enthalpies of homolysis (computed, gas phase, 298.15 K, ±3 kJ/mol)**

CC(=O)NC(N)C(=O)OCS(C)(=O)=O:

bond,radicals formed,enthalpy of homolysis (kJ/mol)
C-S,[CH2]OC(=O)C(N)NC(C)=O + C[S](=O)=O,287
C-N,CC(=O)N[CH]C(=O)OCS(C)(=O)=O + [NH2],309
C-S,CC(=O)NC(N)C(=O)OC[S](=O)=O + [CH3],309
C-H,CC(=O)N[C](N)C(=O)OCS(C)(=O)=O + [H],320
C-N,CC([NH])=O + CS(=O)(=O)COC(=O)[CH]N,329
C-C,CC(=O)N[CH]N + CS(=O)(=O)CO[C]=O,373
C-C,[CH3] + CS(=O)(=O)COC(=O)C(N)N[C]=O,376
C-O,CC(=O)NC(N)C([O])=O + [CH2]S(C)(=O)=O,378
C-H,[CH2]C(=O)NC(N)C(=O)OCS(C)(=O)=O + [H],412
C-N,C[C]=O + CS(=O)(=O)COC(=O)C([NH])N,417
C-H,CC(=O)NC(N)C(=O)O[CH]S(C)(=O)=O + [H],420
C-O,CC(=O)NC(N)[C]=O + CS(=O)(=O)C[O],429
N-H,CC(=O)NC([NH])C(=O)OCS(C)(=O)=O + [H],433
C-H,[CH2]S(=O)(=O)COC(=O)C(N)NC(C)=O + [H],439
N-H,CC(=O)[N]C(N)C(=O)OCS(C)(=O)=O + [H],463

C=CC1CCC1C(C)n1cnc(OC(F)(F)F)n1:

bond,radicals formed,enthalpy of homolysis (kJ/mol)
C-O,C=CC1CCC1C(C)n1cnc([O])n1 + F[C](F)F,338
C-H,C=C[C]1CCC1C(C)n1cnc(OC(F)(F)F)n1 + [H],358
C-C,C=CC1CCC1[CH]n1cnc(OC(F)(F)F)n1 + [CH3],362
C-C,C=CC1[CH]CC1 + C[CH]n1cnc(OC(F)(F)F)n1,369
C-N,C=CC1CCC1[CH]C + FC(F)(F)OC1=N[N]C=N1,393
C-H,C=CC1CCC1[C](C)n1cnc(OC(F)(F)F)n1 + [H],396
C-H,C=CC1CC[C]1C(C)n1cnc(OC(F)(F)F)n1 + [H],420
C-H,C=CC1C[CH]C1C(C)n1cnc(OC(F)(F)F)n1 + [H],428
C-H,C=CC1[CH]CC1C(C)n1cnc(OC(F)(F)F)n1 + [H],430
C-C,[CH]=C + CC(C1[CH]CC1)n1cnc(OC(F)(F)F)n1,433
C-H,[CH2]C(C1CCC1C=C)n1cnc(OC(F)(F)F)n1 + [H],439
C-H,C=[C]C1CCC1C(C)n1cnc(OC(F)(F)F)n1 + [H],455
C-H,[CH]=CC1CCC1C(C)n1cnc(OC(F)(F)F)n1 + [H],474
C-O,C=CC1CCC1C(C)n1cn[c]n1 + [O]C(F)(F)F,486
C-H,C=CC1CCC1C(C)n1[c]nc(OC(F)(F)F)n1 + [H],506
C-F,C=CC1CCC1C(C)n1cnc(O[C](F)F)n1 + [F],535